**Conformers (computed, gas phase, atoms numbered as in the SMILES, hydrogens last, ±0.4 kJ/mol)**

C[Si](C)(C)[C@@]1(C#Cc2nn[nH]n2)CC[C@H](Cl)CC1:

| conformer | shape | energy above the lowest (kJ/mol) |
| --- | --- | --- |
| 1 | C1-Si2-C5-C6 -60°; Si2 on C5 equatorial; C6 on C5 axial; Cl16 on C15 equatorial | 0.00 |
| 2 | C1-Si2-C5-C6 -67° | 26.37 |

C[Si](C)(C)[C@@]1(C#Cc2nn[nH]n2)CC[C@@H](Cl)CC1:

| conformer | shape | energy above the lowest (kJ/mol) |
| --- | --- | --- |
| 1 | C1-Si2-C5-C6 -172°; Si2 on C5 axial; C6 on C5 equatorial; Cl16 on C15 equatorial | 0.00 |
| 2 | C1-Si2-C5-C6 -67° | 11.05 |
| 3 | C1-Si2-C5-C6 -65° | 11.15 |
| 4 | C1-Si2-C5-C6 175° | 12.74 |

CC/C=N/CC=O:

| conformer | shape | energy above the lowest (kJ/mol) |
| --- | --- | --- |
| 1 | C1-C2-C3-N4 0°; C3-N4-C5-C6 -128°; N4-C5-C6-O7 152° | 0.00 |
| 2 | C1-C2-C3-N4 -120°; C3-N4-C5-C6 -128°; N4-C5-C6-O7 151° | 1.56 |
| 3 | C1-C2-C3-N4 -118°; C3-N4-C5-C6 128°; N4-C5-C6-O7 -151° | 1.64 |

CC/C=N\CC=O:

| conformer | shape | energy above the lowest (kJ/mol) |
| --- | --- | --- |
| 1 | C1-C2-C3-N4 126°; C3-N4-C5-C6 -73°; N4-C5-C6-O7 16° | 0.00 |
| 2 | C1-C2-C3-N4 -136°; C3-N4-C5-C6 -71°; N4-C5-C6-O7 15° | 1.31 |
| 3 | C1-C2-C3-N4 94°; C3-N4-C5-C6 -153°; N4-C5-C6-O7 152° | 1.53 |
| 4 | C1-C2-C3-N4 -101°; C3-N4-C5-C6 167°; N4-C5-C6-O7 -158° | 1.62 |
| 5 | C1-C2-C3-N4 82°; C3-N4-C5-C6 -119°; N4-C5-C6-O7 139° | 2.28 |

C=COC(=O)CF:

| conformer | shape | energy above the lowest (kJ/mol) |
| --- | --- | --- |
| 1 | C1-C2-O3-C4 179°; C2-O3-C4-O5 0°; O3-C4-C6-F7 -180° | 0.00 |
| 2 | C1-C2-O3-C4 180°; C2-O3-C4-O5 0°; O3-C4-C6-F7 0° | 1.43 |
| 3 | C1-C2-O3-C4 -1°; C2-O3-C4-O5 0°; O3-C4-C6-F7 -180° | 11.87 |
| 4 | C1-C2-O3-C4 0°; C2-O3-C4-O5 0°; O3-C4-C6-F7 1° | 13.46 |
| 5 | C1-C2-O3-C4 169°; C2-O3-C4-O5 165°; O3-C4-C6-F7 -42° | 31.49 |

O=C(O)c1ccc(/N=C/c2cnoc2)nc1:

| conformer | shape | energy above the lowest (kJ/mol) |
| --- | --- | --- |
| 1 | O1-C2-O3-H17 0°; O1-C2-C4-C5 0°; C6-C7-N8-C9 -179°; N8-C9-C10-C11 -1° | 0.00 |
| 2 | O1-C2-O3-H17 0°; O1-C2-C4-C5 1°; C6-C7-N8-C9 -162°; N8-C9-C10-C11 -180° | 4.02 |
| 3 | O1-C2-O3-H17 0°; O1-C2-C4-C5 180°; C6-C7-N8-C9 -173°; N8-C9-C10-C11 180° | 4.78 |
| 4 | O1-C2-O3-H17 -173°; O1-C2-C4-C5 17°; C6-C7-N8-C9 -155°; N8-C9-C10-C11 2° | 26.91 |
| 5 | O1-C2-O3-H17 -172°; O1-C2-C4-C5 -160°; C6-C7-N8-C9 170°; N8-C9-C10-C11 0° | 28.79 |